# Reaction enthalpies from bond strengths, calculated (isolated molecules, 298.15 K, bond dissociation enthalpies in kcal/mol, ±0.5 kcal/mol)

OCCCCC(Cl)Cl + BrBr → ClC(Cl)Br + OCCCCBr
Broken: C-C in OCCCCC(Cl)Cl 88.4, Br-Br in BrBr 46.0
Formed: C-Br in ClC(Cl)Br 59.5, C-Br in OCCCCBr 72.0
ΔH = 134.4 - 131.5 = 2.9 kcal/mol

C=C(C)CCOC=O + F → O=COCCF + C=CC
Broken: C-C in C=C(C)CCOC=O 99.5, F-H in F 136.3
Formed: C-F in O=COCCF 112.3, C-H in C=CC 107.6
ΔH = 235.8 - 219.9 = 15.9 kcal/mol